**Heats of reaction (computed, gas phase, 298.15 K, ±4 kJ/mol)**

| reaction | reaction enthalpy (kJ/mol) |
| --- | --- |
| COc1ccc(C(Cl)CCc2ccccc2)cc1 + hydrogen bromide (Br) = COc1ccc(C(Br)CCc2ccccc2)cc1 + hydrogen chloride (Cl) | -10 |
| COc1ccc(C(N)CCc2ccccc2)cc1 + hydrogen bromide (Br) = COc1ccc(C(Br)CCc2ccccc2)cc1 + ammonia (N) | -23 |
| ClCOc1ccc(C(Br)CCc2ccccc2)cc1 + hydrogen chloride (Cl) = COc1ccc(C(Br)CCc2ccccc2)cc1 + chlorine (ClCl) | 125 |
| COc1ccc(C=CCc2ccccc2)cc1 + hydrogen bromide (Br) = COc1ccc(C(Br)CCc2ccccc2)cc1 | -67 |
| ethylbenzene (CCc1ccccc1) + COc1ccc(C(C)Br)cc1 = COc1ccc(C(Br)CCc2ccccc2)cc1 + methane (C) | -20 |
| COc1ccc(C(Br)CCc2cccc(Cl)c2)cc1 + hydrogen chloride (Cl) = COc1ccc(C(Br)CCc2ccccc2)cc1 + chlorine (ClCl) | 124 |
| COc1ccc(C(Br)CCc2ccccc2)cc1[N+](=O)[O-] + water (O) = COc1ccc(C(Br)CCc2ccccc2)cc1 + nitric acid (O[N+](=O)[O-]) | 105 |
| COc1ccc(C(Br)CCc2cccc([N+](=O)[O-])c2)cc1 + water (O) = COc1ccc(C(Br)CCc2ccccc2)cc1 + nitric acid (O[N+](=O)[O-]) | 133 |
| COc1ccc(CCC(Cl)c2cccs2)cc1 + hydrogen bromide (Br) = COc1ccc(CCC(Br)c2cccs2)cc1 + hydrogen chloride (Cl) | -10 |
| COc1ccc(CCC(Br)c2cccs2)cc1[N+](=O)[O-] + water (O) = COc1ccc(CCC(Br)c2cccs2)cc1 + nitric acid (O[N+](=O)[O-]) | 104 |
| CCC(Br)c1cccs1 + COc1ccc(C)cc1 = COc1ccc(CCC(Br)c2cccs2)cc1 + methane (C) | -18 |
| COc1ccc(CCC(Cl)(Br)c2cccs2)cc1 + hydrogen chloride (Cl) = COc1ccc(CCC(Br)c2cccs2)cc1 + chlorine (ClCl) | 104 |
| COc1ccc(CCC(Br)c2cccs2)c(Cl)c1 + hydrogen chloride (Cl) = COc1ccc(CCC(Br)c2cccs2)cc1 + chlorine (ClCl) | 124 |
| COc1ccc(CC(Cl)C(Br)c2cccs2)cc1 + hydrogen chloride (Cl) = COc1ccc(CCC(Br)c2cccs2)cc1 + chlorine (ClCl) | 120 |
| CC(Br)c1cccs1 + CCc1ccc(OC)cc1 = COc1ccc(CCC(Br)c2cccs2)cc1 + methane (C) | -21 |
| COc1ccc(CCC(N)c2cccs2)cc1 + hydrogen bromide (Br) = COc1ccc(CCC(Br)c2cccs2)cc1 + ammonia (N) | -23 |